Relaxed molecules: calculated positions (Å); atoms in the order of the SMILES, hydrogens last

## C=CC/C=C\C(=C)CCl

Double bonds: C1=C2, C4=C5, C6=C7

20
C=CC/C=C\C(=C)CCl
C 1.67 1.69 -0.77
C 1.46 0.71 -1.63
C 0.16 -0.05 -1.80
C -1.00 0.52 -1.05
C -1.40 0.31 0.22
C -0.81 -0.51 1.28
C -1.35 -0.46 2.51
C 0.38 -1.38 1.06
Cl -0.07 -2.92 0.24
H 2.64 2.18 -0.71
H 0.90 2.04 -0.10
H 2.26 0.39 -2.28
H 0.33 -1.10 -1.54
H -0.09 -0.06 -2.86
H -1.60 1.23 -1.61
H -2.28 0.85 0.54
H -2.21 0.16 2.72
H -0.94 -1.04 3.33
H 1.14 -0.91 0.44
H 0.82 -1.67 2.01

## CN(CCF)C(=O)CP(C)C

Double bond: C6=O7

26
CN(CCF)C(=O)CP(C)C
C 0.24 -0.99 1.85
N 0.35 0.33 1.27
C 0.94 1.39 2.07
C -0.07 2.10 2.93
F -0.59 1.21 3.87
C -0.27 0.70 0.12
O -0.26 1.86 -0.28
C -0.92 -0.38 -0.71
P 0.34 -1.32 -1.69
C -0.82 -2.19 -2.83
C 0.90 0.02 -2.80
H -0.71 -1.14 2.36
H 0.38 -1.75 1.08
H 1.03 -1.11 2.58
H 1.39 2.12 1.39
H 1.72 0.96 2.69
H 0.39 2.93 3.48
H -0.90 2.47 2.33
H -1.62 0.12 -1.38
H -1.47 -1.09 -0.09
H -1.51 -1.49 -3.30
H -0.24 -2.69 -3.61
H -1.38 -2.94 -2.29
H 1.57 -0.40 -3.55
H 1.45 0.76 -2.22
H 0.07 0.52 -3.29

## C=C(C)/N=C\C=C/[S@](C)=O

Double bonds: C1=C2, N4=C5, C6=C7, S8=O10

21
C=C(C)/N=C\C=C/[S@](C)=O
C -1.00 1.87 -1.55
C -1.88 1.19 -0.80
C -3.10 1.80 -0.19
N -1.80 -0.20 -0.63
C -0.83 -0.75 -0.01
C 0.23 -0.01 0.69
C 1.35 -0.52 1.23
S 1.88 -2.21 1.27
C 3.39 -1.93 0.33
O 1.00 -3.05 0.42
H -0.16 1.38 -2.01
H -1.16 2.92 -1.76
H -3.16 2.87 -0.41
H -3.99 1.31 -0.57
H -3.09 1.67 0.89
H -0.80 -1.83 0.04
H 0.08 1.05 0.80
H 2.03 0.12 1.78
H 3.12 -1.57 -0.65
H 3.88 -2.90 0.26
H 4.02 -1.22 0.86

## CC(=O)OOC(=O)Cc1ccco1

Double bonds: C2=O3, C6=O7
Aromatic bonds: C9:C10, C9:O13, C10:C11, C11:C12, C12:O13

21
CC(=O)OOC(=O)Cc1ccco1
C 0.35 -3.51 2.06
C 0.40 -2.32 1.14
O 1.06 -1.34 1.25
O -0.50 -2.54 0.12
O -0.55 -1.42 -0.77
C -1.35 -0.43 -0.24
O -1.88 -0.50 0.83
C -1.42 0.69 -1.24
C -0.30 1.66 -1.03
C 0.85 1.63 -0.32
C 1.49 2.89 -0.56
C 0.68 3.58 -1.40
O -0.43 2.84 -1.70
H -0.31 -3.26 2.88
H -0.02 -4.39 1.56
H 1.35 -3.68 2.45
H -1.39 0.29 -2.25
H -2.37 1.19 -1.08
H 1.20 0.82 0.29
H 2.43 3.24 -0.16
H 0.73 4.55 -1.85

## N#CCCO[P@](=O)(O)OP(=O)(O)O

Double bonds: P6=O7, P10=O11
Triple bond: N1#C2

20
N#CCCO[P@](=O)(O)OP(=O)(O)O
N -0.07 1.00 2.34
C -0.75 1.55 1.59
C -1.56 2.18 0.55
C -1.06 1.74 -0.82
O -1.14 0.31 -0.86
P -0.01 -0.51 -1.61
O 0.53 0.16 -2.78
O -0.64 -1.90 -1.78
O 1.12 -0.68 -0.47
P 1.26 -1.84 0.63
O 0.07 -2.69 0.64
O 2.55 -2.63 0.24
O 1.68 -1.10 1.92
H -2.60 1.87 0.69
H -1.51 3.26 0.65
H -0.03 2.07 -0.98
H -1.69 2.15 -1.60
H -0.62 -2.42 -0.94
H 3.37 -2.13 0.35
H 1.07 -0.40 2.23

## COCOC(=O)/C=C\SC

Double bonds: C5=O6, C7=C8

20
COCOC(=O)/C=C\SC
C -1.47 1.10 2.74
O -0.69 2.28 2.62
C 0.53 2.08 2.02
O 0.40 1.89 0.60
C 0.46 0.63 0.13
O 0.61 -0.35 0.83
C 0.30 0.58 -1.32
C 0.31 -0.58 -1.99
S 0.50 -2.16 -1.32
C 0.40 -3.11 -2.86
H -2.32 1.36 3.36
H -0.90 0.30 3.21
H -1.83 0.76 1.77
H 1.05 1.21 2.43
H 1.10 2.99 2.13
H 0.17 1.52 -1.84
H 0.19 -0.55 -3.07
H 0.51 -4.16 -2.58
H -0.56 -2.97 -3.34
H 1.21 -2.84 -3.53

## COC(=O)CC(=O)SCS

Double bonds: C3=O4, C6=O7

18
COC(=O)CC(=O)SCS
C 3.33 0.05 0.54
O 1.95 0.30 0.86
C 1.37 1.23 0.09
O 1.93 1.86 -0.77
C -0.09 1.36 0.44
C -0.85 0.13 -0.02
O -0.46 -0.61 -0.89
S -2.40 -0.08 0.80
C -2.99 -1.52 -0.12
S -3.60 -1.20 -1.78
H 3.92 0.95 0.67
H 3.41 -0.28 -0.50
H 3.64 -0.73 1.22
H -0.22 1.49 1.51
H -0.50 2.22 -0.07
H -3.83 -1.92 0.46
H -2.19 -2.25 -0.14
H -2.40 -0.99 -2.31

## CC#CC=C=CCc1ccccc1

Double bonds: C4=C5, C5=C6
Triple bond: C2#C3
Aromatic bonds: C8:C9, C8:C13, C9:C10, C10:C11, C11:C12, C12:C13

25
CC#CC=C=CCc1ccccc1
C -0.44 -4.22 2.43
C -0.56 -2.79 2.65
C -0.67 -1.60 2.82
C -0.79 -0.19 3.04
C -0.88 0.68 2.06
C -0.95 1.53 1.07
C 0.27 2.12 0.40
C 0.43 1.60 -1.01
C 0.64 0.24 -1.22
C 0.79 -0.26 -2.51
C 0.73 0.61 -3.60
C 0.52 1.96 -3.40
C 0.37 2.45 -2.10
H -0.81 -4.78 3.29
H -1.02 -4.53 1.56
H 0.60 -4.51 2.27
H -0.80 0.16 4.07
H -1.92 1.79 0.66
H 1.15 1.88 0.99
H 0.17 3.21 0.37
H 0.67 -0.44 -0.38
H 0.96 -1.31 -2.67
H 0.85 0.22 -4.61
H 0.47 2.64 -4.24
H 0.21 3.51 -1.95